Isomers, computed (isolated molecules, 298.15 K):

C4H10N2OSi (±0.18 kcal/mol):

| isomer | relative enthalpy (kcal/mol) |
| --- | --- |
| C/N=C(\C[SiH3])C(N)=O | 0.0 |
| C/N=C(/C[SiH3])C(N)=O | 7.1 |

C11H15NO (±0.2 kcal/mol):

| isomer | relative enthalpy (kcal/mol) |
| --- | --- |
| CN(C)/C=C\OCc1ccccc1 | 1.3 |
| CN(C)/C=C/OCc1ccccc1 | 0.0 |

C14H9F3O (±0.8 kcal/mol):

| isomer | relative enthalpy (kcal/mol) |
| --- | --- |
| O=Cc1cccc(-c2ccc(C(F)(F)F)cc2)c1 | 0.1 |
| O=Cc1ccc(-c2ccc(C(F)(F)F)cc2)cc1 | 0.0 |
| FC(F)(F)c1ccc(C=C=Cc2ccco2)cc1 | 47.8 |
| O=C(c1ccc(F)cc1)c1ccc(C(F)F)cc1 | 11.2 |
| FC(F)(F)c1ccc(C#CCc2ccco2)cc1 | 51.4 |
| C#CC(=O)/C(=C/C=C)c1ccc(C(F)(F)F)cc1 | 67.2 |
| C#C/C(=C\C=C)C(=O)c1ccc(C(F)(F)F)cc1 | 62.9 |

C12H15NO (±0.2 kcal/mol):

| isomer | relative enthalpy (kcal/mol) |
| --- | --- |
| CN(C)c1cccc(/C=C\CC=O)c1 | 0.3 |
| CN(C)c1cccc(/C=C/CC=O)c1 | 0.0 |